Calculated electron affinities of radicals (gas phase, 298.15 K, from a machine-learned potential, ±0.5 kcal/mol)

radical	anion	electron affinity (kcal/mol)
CCCOC(=O)c1cccc(C[O])c1	CCCOC(=O)c1cccc(C[O-])c1	54.2
CSC1=Cc2cccc(SC)c2[N]1	CSc1cc2cccc(SC)c2[n-]1	64.4
CO[C]1COC1=O	CO[C-]1COC1=O	33.0
N#C[CH]C1CC=CC(=O)C1	N#C[CH-]C1CC=CC(=O)C1	43.3
N#CCC1[CH]C(=O)C=CC1	N#CCC1[CH-]C(=O)C=CC1	51.1
[CH2]S(=O)(=O)C(N)C(=O)NCS	[CH2-]S(=O)(=O)C(N)C(=O)NCS	60.3
CS(=O)(=O)[C](N)C(=O)NCS	CS(=O)(=O)[C-](N)C(=O)NCS	52.0
CS(=O)(=O)C(N)C(=O)[N]CS	CS(=O)(=O)C(N)C(=O)[N-]CS	87.7
CS(=O)(=O)C(N)C(=O)NC[S]	CS(=O)(=O)C(N)C(=O)NC[S-]	64.3